Tautomers, calculated (isolated molecules, 298.15 K, machine-learned potential, ±0.4 kcal/mol)

tautomer A: tautomer B | ΔH (A to B) (kcal/mol) | ΔG (A to B) (kcal/mol) | B at equilibrium (%)
COC(=O)CP(C)C: COC(O)=CP(C)C | 21.5 | 21.6 | <1
Sc1nccc(Br)n1: S=c1nccc(Br)[nH]1 | 9.9 | 9.9 | <1
Sc1nccc(Br)n1: S=c1nc(Br)cc[nH]1 | 6.4 | 6.5 | <1
CCc1cocc1C(C)=O: C=C(O)c1cocc1CC | 13.4 | 14.2 | <1
CCNC(=O)NCS(C)(=O)=O: CCNC(O)=NCS(C)(=O)=O | 11.8 | 12.6 | <1
CCNC(=O)NCS(C)(=O)=O: CCN=C(O)NCS(C)(=O)=O | 18.0 | 17.8 | <1